**Bond dissociation enthalpies, computed (gas phase, 298.15 K, from a machine-learned potential, ±0.7 kcal/mol)**

**CP(C)c1cc(NCOC(C)(C)C)no1**

{"bond": "C-H", "radicals_formed": "CP(C)c1[c]c(NCOC(C)(C)C)no1 + hydrogen atom ([H])", "bond_dissociation_enthalpy_kcal_per_mol": 121.0}
{"bond": "C-N", "radicals_formed": "CP(C)c1c[c]no1 + CC(C)(C)OC[NH]", "bond_dissociation_enthalpy_kcal_per_mol": 107.0}
{"bond": "C-H", "radicals_formed": "[CH2]C(C)(C)OCNc1cc(P(C)C)on1 + hydrogen atom ([H])", "bond_dissociation_enthalpy_kcal_per_mol": 101.6}
{"bond": "C-H", "radicals_formed": "[CH2]P(C)c1cc(NCOC(C)(C)C)no1 + hydrogen atom ([H])", "bond_dissociation_enthalpy_kcal_per_mol": 98.9}
{"bond": "N-H", "radicals_formed": "CP(C)c1cc([N]COC(C)(C)C)no1 + hydrogen atom ([H])", "bond_dissociation_enthalpy_kcal_per_mol": 93.6}
{"bond": "C-P", "radicals_formed": "C[P]C + CC(C)(C)OCNc1c[c]on1", "bond_dissociation_enthalpy_kcal_per_mol": 93.0}
{"bond": "C-H", "radicals_formed": "CP(C)c1cc(N[CH]OC(C)(C)C)no1 + hydrogen atom ([H])", "bond_dissociation_enthalpy_kcal_per_mol": 92.6}
{"bond": "C-C", "radicals_formed": "C[C](C)OCNc1cc(P(C)C)on1 + methyl radical ([CH3])", "bond_dissociation_enthalpy_kcal_per_mol": 85.6}
{"bond": "C-O", "radicals_formed": "CP(C)c1cc(NC[O])no1 + tert-butyl radical (C[C](C)C)", "bond_dissociation_enthalpy_kcal_per_mol": 85.5}
{"bond": "C-O", "radicals_formed": "[CH2]Nc1cc(P(C)C)on1 + CC(C)(C)[O]", "bond_dissociation_enthalpy_kcal_per_mol": 81.2}
{"bond": "C-N", "radicals_formed": "CP(C)c1cc([NH])no1 + [CH2]OC(C)(C)C", "bond_dissociation_enthalpy_kcal_per_mol": 76.5}
{"bond": "C-P", "radicals_formed": "methyl radical ([CH3]) + C[P]c1cc(NCOC(C)(C)C)no1", "bond_dissociation_enthalpy_kcal_per_mol": 70.5}

**CP(C)c1cc(P(C)C)sn1**

{"bond": "C-H", "radicals_formed": "CP(C)c1[c]c(P(C)C)sn1 + hydrogen atom ([H])", "bond_dissociation_enthalpy_kcal_per_mol": 115.6}
{"bond": "C-H", "radicals_formed": "[CH2]P(C)c1cc(P(C)C)sn1 + hydrogen atom ([H])", "bond_dissociation_enthalpy_kcal_per_mol": 98.6}
{"bond": "C-H", "radicals_formed": "[CH2]P(C)c1cc(P(C)C)ns1 + hydrogen atom ([H])", "bond_dissociation_enthalpy_kcal_per_mol": 97.6}
{"bond": "C-P", "radicals_formed": "CP(C)c1c[c]sn1 + C[P]C", "bond_dissociation_enthalpy_kcal_per_mol": 91.8}
{"bond": "C-P", "radicals_formed": "C[P]C + CP(C)c1c[c]ns1", "bond_dissociation_enthalpy_kcal_per_mol": 84.9}
{"bond": "C-P", "radicals_formed": "methyl radical ([CH3]) + C[P]c1cc(P(C)C)sn1", "bond_dissociation_enthalpy_kcal_per_mol": 70.6}
{"bond": "C-P", "radicals_formed": "C[P]c1cc(P(C)C)ns1 + methyl radical ([CH3])", "bond_dissociation_enthalpy_kcal_per_mol": 69.8}

**CP(C)c1cc(S(=O)(=O)Nc2cccc(Br)c2)ccc1CCO**

{"bond": "C-H", "radicals_formed": "CP(C)c1cc(S(=O)(=O)Nc2[c]c(Br)ccc2)ccc1CCO + hydrogen atom ([H])", "bond_dissociation_enthalpy_kcal_per_mol": 115.0}
{"bond": "C-H", "radicals_formed": "CP(C)c1cc(S(=O)(=O)Nc2cc[c]c(Br)c2)ccc1CCO + hydrogen atom ([H])", "bond_dissociation_enthalpy_kcal_per_mol": 114.7}
{"bond": "C-H", "radicals_formed": "CP(C)c1cc(S(=O)(=O)Nc2[c]ccc(Br)c2)ccc1CCO + hydrogen atom ([H])", "bond_dissociation_enthalpy_kcal_per_mol": 114.6}
{"bond": "C-H", "radicals_formed": "CP(C)c1cc(S(=O)(=O)Nc2cccc(Br)c2)[c]cc1CCO + hydrogen atom ([H])", "bond_dissociation_enthalpy_kcal_per_mol": 114.6}
{"bond": "C-H", "radicals_formed": "CP(C)c1cc(S(=O)(=O)Nc2c[c]cc(Br)c2)ccc1CCO + hydrogen atom ([H])", "bond_dissociation_enthalpy_kcal_per_mol": 113.1}
{"bond": "C-H", "radicals_formed": "CP(C)c1cc(S(=O)(=O)Nc2cccc(Br)c2)c[c]c1CCO + hydrogen atom ([H])", "bond_dissociation_enthalpy_kcal_per_mol": 112.9}
{"bond": "C-H", "radicals_formed": "CP(C)c1[c]c(S(=O)(=O)Nc2cccc(Br)c2)ccc1CCO + hydrogen atom ([H])", "bond_dissociation_enthalpy_kcal_per_mol": 112.1}
{"bond": "C-N", "radicals_formed": "CP(C)c1cc(S([NH])(=O)=O)ccc1CCO + Brc1c[c]ccc1", "bond_dissociation_enthalpy_kcal_per_mol": 106.4}
{"bond": "O-H", "radicals_formed": "CP(C)c1cc(S(=O)(=O)Nc2cccc(Br)c2)ccc1CC[O] + hydrogen atom ([H])", "bond_dissociation_enthalpy_kcal_per_mol": 105.5}
{"bond": "C-C", "radicals_formed": "CP(C)c1[c]ccc(S(=O)(=O)Nc2cccc(Br)c2)c1 + [CH2]CO", "bond_dissociation_enthalpy_kcal_per_mol": 103.4}
{"bond": "C-H", "radicals_formed": "[CH2]P(C)c1cc(S(=O)(=O)Nc2cccc(Br)c2)ccc1CCO + hydrogen atom ([H])", "bond_dissociation_enthalpy_kcal_per_mol": 99.0}
{"bond": "C-O", "radicals_formed": "[CH2]Cc1ccc(S(=O)(=O)Nc2cccc(Br)c2)cc1P(C)C + hydroxyl radical ([OH])", "bond_dissociation_enthalpy_kcal_per_mol": 95.5}
{"bond": "C-H", "radicals_formed": "CP(C)c1cc(S(=O)(=O)Nc2cccc(Br)c2)ccc1C[CH]O + hydrogen atom ([H])", "bond_dissociation_enthalpy_kcal_per_mol": 95.2}
{"bond": "N-H", "radicals_formed": "CP(C)c1cc(S(=O)(=O)[N]c2cccc(Br)c2)ccc1CCO + hydrogen atom ([H])", "bond_dissociation_enthalpy_kcal_per_mol": 94.5}
{"bond": "C-H", "radicals_formed": "CP(C)c1cc(S(=O)(=O)Nc2cccc(Br)c2)ccc1[CH]CO + hydrogen atom ([H])", "bond_dissociation_enthalpy_kcal_per_mol": 93.1}
{"bond": "C-S", "radicals_formed": "CP(C)c1c[c]ccc1CCO + O=[S](=O)Nc1cccc(Br)c1", "bond_dissociation_enthalpy_kcal_per_mol": 88.4}
{"bond": "C-P", "radicals_formed": "C[P]C + O=S(=O)(Nc1cccc(Br)c1)c1c[c]c(CCO)cc1", "bond_dissociation_enthalpy_kcal_per_mol": 85.7}
{"bond": "C-Br", "radicals_formed": "CP(C)c1cc(S(=O)(=O)Nc2c[c]ccc2)ccc1CCO + bromine atom ([Br])", "bond_dissociation_enthalpy_kcal_per_mol": 82.5}
{"bond": "C-C", "radicals_formed": "[CH2]c1ccc(S(=O)(=O)Nc2cccc(Br)c2)cc1P(C)C + [CH2]O", "bond_dissociation_enthalpy_kcal_per_mol": 74.7}
{"bond": "C-P", "radicals_formed": "methyl radical ([CH3]) + C[P]c1cc(S(=O)(=O)Nc2cccc(Br)c2)ccc1CCO", "bond_dissociation_enthalpy_kcal_per_mol": 70.6}
{"bond": "N-S", "radicals_formed": "CP(C)c1cc([S](=O)=O)ccc1CCO + [NH]c1cccc(Br)c1", "bond_dissociation_enthalpy_kcal_per_mol": 64.2}

**CP(C)c1cc(S)c2c(NC(CN)c3cnc(N)o3)c[nH]c2c1**

{"bond": "C-H", "radicals_formed": "CP(C)c1cc(S)c2c(NC(CN)c3[c]nc(N)o3)c[nH]c2c1 + hydrogen atom ([H])", "bond_dissociation_enthalpy_kcal_per_mol": 118.5}
{"bond": "C-N", "radicals_formed": "CP(C)c1cc(S)c2c(NC(CN)c3cn[c]o3)c[nH]c2c1 + amino radical ([NH2])", "bond_dissociation_enthalpy_kcal_per_mol": 114.8}
{"bond": "C-H", "radicals_formed": "CP(C)c1[c]c2[nH]cc(NC(CN)c3cnc(N)o3)c2c(S)c1 + hydrogen atom ([H])", "bond_dissociation_enthalpy_kcal_per_mol": 113.8}
{"bond": "C-H", "radicals_formed": "CP(C)c1[c]c(S)c2c(NC(CN)c3cnc(N)o3)c[nH]c2c1 + hydrogen atom ([H])", "bond_dissociation_enthalpy_kcal_per_mol": 111.8}
{"bond": "C-H", "radicals_formed": "CP(C)c1cc(S)c2c(NC(CN)c3cnc(N)o3)[c][nH]c2c1 + hydrogen atom ([H])", "bond_dissociation_enthalpy_kcal_per_mol": 109.9}
{"bond": "C-N", "radicals_formed": "CP(C)c1cc(S)c2[c]c[nH]c2c1 + [NH]C(CN)c1cnc(N)o1", "bond_dissociation_enthalpy_kcal_per_mol": 105.7}
{"bond": "C-C", "radicals_formed": "CP(C)c1cc(S)c2c(N[CH]CN)c[nH]c2c1 + Nc1nc[c]o1", "bond_dissociation_enthalpy_kcal_per_mol": 104.5}
{"bond": "N-H", "radicals_formed": "CP(C)c1cc(S)c2c(NC(C[NH])c3cnc(N)o3)c[nH]c2c1 + hydrogen atom ([H])", "bond_dissociation_enthalpy_kcal_per_mol": 102.5}
{"bond": "C-H", "radicals_formed": "[CH2]P(C)c1cc(S)c2c(NC(CN)c3cnc(N)o3)c[nH]c2c1 + hydrogen atom ([H])", "bond_dissociation_enthalpy_kcal_per_mol": 97.0}
{"bond": "C-H", "radicals_formed": "CP(C)c1cc(S)c2c(NC([CH]N)c3cnc(N)o3)c[nH]c2c1 + hydrogen atom ([H])", "bond_dissociation_enthalpy_kcal_per_mol": 94.2}
{"bond": "C-S", "radicals_formed": "CP(C)c1c[c]c2c(NC(CN)c3cnc(N)o3)c[nH]c2c1 + sulfanyl radical ([SH])", "bond_dissociation_enthalpy_kcal_per_mol": 88.8}
{"bond": "C-N", "radicals_formed": "[CH2]C(Nc1c[nH]c2cc(P(C)C)cc(S)c12)c1cnc(N)o1 + amino radical ([NH2])", "bond_dissociation_enthalpy_kcal_per_mol": 88.4}
{"bond": "N-H", "radicals_formed": "CP(C)c1cc(S)c2c(NC(CN)c3cnc([NH])o3)c[nH]c2c1 + hydrogen atom ([H])", "bond_dissociation_enthalpy_kcal_per_mol": 87.8}
{"bond": "C-P", "radicals_formed": "C[P]C + NCC(Nc1c[nH]c2c[c]cc(S)c12)c1cnc(N)o1", "bond_dissociation_enthalpy_kcal_per_mol": 86.4}
{"bond": "C-H", "radicals_formed": "CP(C)c1cc(S)c2c(N[C](CN)c3cnc(N)o3)c[nH]c2c1 + hydrogen atom ([H])", "bond_dissociation_enthalpy_kcal_per_mol": 81.6}
{"bond": "N-H", "radicals_formed": "CP(C)c1cc(S)c2c([N]C(CN)c3cnc(N)o3)c[nH]c2c1 + hydrogen atom ([H])", "bond_dissociation_enthalpy_kcal_per_mol": 79.4}
{"bond": "N-H", "radicals_formed": "CP(C)c1cc(S)c2c(c1)[N]C=C2NC(CN)c1cnc(N)o1 + hydrogen atom ([H])", "bond_dissociation_enthalpy_kcal_per_mol": 78.3}
{"bond": "S-H", "radicals_formed": "CP(C)c1cc([S])c2c(NC(CN)c3cnc(N)o3)c[nH]c2c1 + hydrogen atom ([H])", "bond_dissociation_enthalpy_kcal_per_mol": 74.7}
{"bond": "C-P", "radicals_formed": "methyl radical ([CH3]) + C[P]c1cc(S)c2c(NC(CN)c3cnc(N)o3)c[nH]c2c1", "bond_dissociation_enthalpy_kcal_per_mol": 68.6}
{"bond": "C-C", "radicals_formed": "CP(C)c1cc(S)c2c(N[CH]c3cnc(N)o3)c[nH]c2c1 + [CH2]N", "bond_dissociation_enthalpy_kcal_per_mol": 64.9}
{"bond": "C-N", "radicals_formed": "CP(C)c1cc(S)c2c([NH])c[nH]c2c1 + NC[CH]c1cnc(N)o1", "bond_dissociation_enthalpy_kcal_per_mol": 50.5}